## Calculated reaction energies (isolated molecules, 298.15 K, from a machine-learned potential, ±0.03 eV)

{"reaction": "NC(=O)CC(=O)CO + hydroxylamine (NO) ⇌ NC(=O)CC(CO)=NO + water (O)", "type": "oxime formation", "heat_of_reaction_ev": -0.469}
{"reaction": "NC(=O)CC(=O)CO ⇌ NC(=O)CC(=O)C=O + hydrogen ([H][H])", "type": "loss of hydrogen from the alcohol", "heat_of_reaction_ev": 1.083}
{"reaction": "NC(=O)CC(=O)CO + methanol (CO) ⇌ COC(O)(CO)CC(N)=O", "type": "addition of methanol to the carbonyl group", "heat_of_reaction_ev": -0.517}
{"reaction": "NC(=O)CC(=O)CO + water (O) ⇌ ammonia (N) + O=C(O)CC(=O)CO", "type": "hydrolysis of the C(=O)-N bond", "heat_of_reaction_ev": 0.164}
{"reaction": "NC(=O)CC(=O)CO + hydrogen cyanide (C#N) ⇌ N#CC(O)(CO)CC(N)=O", "type": "addition of hydrogen cyanide to the carbonyl group", "heat_of_reaction_ev": -0.546}
{"reaction": "NC(=O)CC(=O)CO + methane (C) ⇌ ethanol (CCO) + NC(=O)CC=O", "type": "exchange of groups with methane", "heat_of_reaction_ev": 0.481}
{"reaction": "NC(=O)CC(=O)CO + chlorine (ClCl) ⇌ NC(=O)C(Cl)C(=O)CO + hydrogen chloride (Cl)", "type": "chlorination of a saturated carbon", "heat_of_reaction_ev": -1.096}
{"reaction": "NC(=O)CC(=O)CO + methane (C) ⇌ CCC(=O)CO + formamide (NC=O)", "type": "exchange of groups with methane", "heat_of_reaction_ev": 0.354}
{"reaction": "NCCC(=O)C(O)CCl + methanol (CO) ⇌ COC(O)(CCN)C(O)CCl", "type": "addition of methanol to the carbonyl group", "heat_of_reaction_ev": -0.379}
{"reaction": "NCCC(=O)C(O)CCl + water (O) ⇌ NCCC(=O)C(O)CO + hydrogen chloride (Cl)", "type": "exchange of chlorine for hydroxyl", "heat_of_reaction_ev": 0.148}
{"reaction": "NCCC(=O)C(O)CCl + chlorine (ClCl) ⇌ NC(Cl)CC(=O)C(O)CCl + hydrogen chloride (Cl)", "type": "chlorination of a saturated carbon", "heat_of_reaction_ev": -1.447}
{"reaction": "NCCC(=O)C(O)CCl + methane (C) ⇌ CC(O)C(=O)CCN + chloromethane (CCl)", "type": "exchange of groups with methane", "heat_of_reaction_ev": 0.120}
{"reaction": "NCCC(=O)C(O)CCl + methane (C) ⇌ CC(=O)C(O)CCl + ethylamine (CCN)", "type": "exchange of groups with methane", "heat_of_reaction_ev": 0.146}
{"reaction": "NCCC(=O)C(O)CCl + hydrogen ([H][H]) ⇌ NCCC(O)C(O)CCl", "type": "hydrogenation of the C=O bond", "heat_of_reaction_ev": -0.778}
{"reaction": "NCCC(=O)C(O)CCl + water (O) ⇌ NCCC(O)(O)C(O)CCl", "type": "hydration of the carbonyl group", "heat_of_reaction_ev": -0.308}
{"reaction": "NCCC(=O)C(O)CCl + chlorine (ClCl) ⇌ NCCC(=O)C(O)C(Cl)Cl + hydrogen chloride (Cl)", "type": "chlorination of a saturated carbon", "heat_of_reaction_ev": -1.144}
{"reaction": "NCCC(=O)C(O)O + methane (C) ⇌ CC(=O)CCN + OCO", "type": "exchange of groups with methane", "heat_of_reaction_ev": 0.229}
{"reaction": "NCCC(=O)C(O)O + hydrogen cyanide (C#N) ⇌ N#CC(O)(CCN)C(O)O", "type": "addition of hydrogen cyanide to the carbonyl group", "heat_of_reaction_ev": -0.649}
{"reaction": "NCCC(=O)C(O)O ⇌ NCCC(=O)C(=O)O + hydrogen ([H][H])", "type": "loss of hydrogen from the alcohol", "heat_of_reaction_ev": 0.274}
{"reaction": "NCCC(=O)C(O)O + methane (C) ⇌ CCC(=O)C(O)O + methylamine (CN)", "type": "exchange of groups with methane", "heat_of_reaction_ev": 0.267}
{"reaction": "NCCC(=O)C(O)O + hydroxylamine (NO) ⇌ NCCC(=NO)C(O)O + water (O)", "type": "oxime formation", "heat_of_reaction_ev": -0.484}
{"reaction": "NCCC(=O)C(O)O + methylamine (CN) ⇌ CN=C(CCN)C(O)O + water (O)", "type": "imine formation with methylamine", "heat_of_reaction_ev": -0.082}
{"reaction": "NCCC(=O)C(O)O + chlorine (ClCl) ⇌ NCC(Cl)C(=O)C(O)O + hydrogen chloride (Cl)", "type": "chlorination of a saturated carbon", "heat_of_reaction_ev": -1.143}
{"reaction": "NCCC(=O)C(O)O + hydrogen ([H][H]) ⇌ NCCC(O)C(O)O", "type": "hydrogenation of the C=O bond", "heat_of_reaction_ev": -0.818}
{"reaction": "Nc1ccc(C(O)C(=O)CCCO)cc1 + methanol (CO) ⇌ COC(O)(CCCO)C(O)c1ccc(N)cc1", "type": "addition of methanol to the carbonyl group", "heat_of_reaction_ev": -0.247}
{"reaction": "Nc1ccc(C(O)C(=O)CCCO)cc1 ⇌ C=CCC(=O)C(O)c1ccc(N)cc1 + water (O)", "type": "loss of water", "heat_of_reaction_ev": 0.450}
{"reaction": "Nc1ccc(C(O)C(=O)CCCO)cc1 + hydroxylamine (NO) ⇌ Nc1ccc(C(O)C(CCCO)=NO)cc1 + water (O)", "type": "oxime formation", "heat_of_reaction_ev": -0.394}
{"reaction": "Nc1ccc(C(O)C(=O)CCCO)cc1 + chlorine (ClCl) ⇌ Nc1ccc(C(O)C(=O)CCC(O)Cl)cc1 + hydrogen chloride (Cl)", "type": "chlorination of a saturated carbon", "heat_of_reaction_ev": -1.516}
{"reaction": "Nc1ccc(C(O)C(=O)CCCO)cc1 + nitric acid (O[N+](=O)[O-]) ⇌ Nc1ccc(C(O)C(=O)CCCO)c([N+](=O)[O-])c1 + water (O)", "type": "nitration of the aromatic ring with nitric acid", "heat_of_reaction_ev": -1.214}
{"reaction": "Nc1ccc(C(O)C(=O)CCCO)cc1 + nitric acid (O[N+](=O)[O-]) ⇌ Nc1ccc(C(O)C(=O)CCCO)cc1[N+](=O)[O-] + water (O)", "type": "nitration of the aromatic ring with nitric acid", "heat_of_reaction_ev": -1.422}
{"reaction": "Nc1ccc(C(O)C(=O)CCCO)cc1 + water (O) ⇌ Nc1ccc(C(O)C(O)(O)CCCO)cc1", "type": "hydration of the carbonyl group", "heat_of_reaction_ev": -0.313}
{"reaction": "Nc1ccc(C(O)C(=O)CCCO)cc1 + hydrogen cyanide (C#N) ⇌ N#CC(O)(CCCO)C(O)c1ccc(N)cc1", "type": "addition of hydrogen cyanide to the carbonyl group", "heat_of_reaction_ev": -0.415}
{"reaction": "Nc1ccc(CC(=O)C(O)CCO)cc1 + nitric acid (O[N+](=O)[O-]) ⇌ Nc1ccc(CC(=O)C(O)CCO)cc1[N+](=O)[O-] + water (O)", "type": "nitration of the aromatic ring with nitric acid", "heat_of_reaction_ev": -1.351}
{"reaction": "Nc1ccc(CC(=O)C(O)CCO)cc1 + methane (C) ⇌ CC(O)CCO + Nc1ccc(CC=O)cc1", "type": "exchange of groups with methane", "heat_of_reaction_ev": 0.476}
{"reaction": "Nc1ccc(CC(=O)C(O)CCO)cc1 + methylamine (CN) ⇌ CN=C(Cc1ccc(N)cc1)C(O)CCO + water (O)", "type": "imine formation with methylamine", "heat_of_reaction_ev": -0.065}
{"reaction": "Nc1ccc(CC(=O)C(O)CCO)cc1 + hydrogen cyanide (C#N) ⇌ N#CC(O)(Cc1ccc(N)cc1)C(O)CCO", "type": "addition of hydrogen cyanide to the carbonyl group", "heat_of_reaction_ev": -0.457}
{"reaction": "Nc1ccc(CC(=O)C(O)CCO)cc1 + nitric acid (O[N+](=O)[O-]) ⇌ Nc1ccc(CC(=O)C(O)CCO)c([N+](=O)[O-])c1 + water (O)", "type": "nitration of the aromatic ring with nitric acid", "heat_of_reaction_ev": -1.276}
{"reaction": "Nc1ccc(CC(=O)C(O)CCO)cc1 + chlorine (ClCl) ⇌ Nc1ccc(CC(=O)C(O)CC(O)Cl)cc1 + hydrogen chloride (Cl)", "type": "chlorination of a saturated carbon", "heat_of_reaction_ev": -1.415}
{"reaction": "Nc1ccc(CC(=O)C(O)CCO)cc1 ⇌ Nc1ccc(CC(=O)C(=O)CCO)cc1 + hydrogen ([H][H])", "type": "loss of hydrogen from the alcohol", "heat_of_reaction_ev": 0.836}
{"reaction": "Nc1ccc(CC(=O)C(O)CCO)cc1 + water (O) ⇌ Nc1ccc(CC(O)(O)C(O)CCO)cc1", "type": "hydration of the carbonyl group", "heat_of_reaction_ev": -0.248}
{"reaction": "O=C(CBr)C(O)Cl + methane (C) ⇌ CC(O)Cl + O=CCBr", "type": "exchange of groups with methane", "heat_of_reaction_ev": 0.287}
{"reaction": "O=C(CBr)C(O)Cl + methanol (CO) ⇌ COC(O)(CBr)C(O)Cl", "type": "addition of methanol to the carbonyl group", "heat_of_reaction_ev": -0.471}
{"reaction": "O=C(CBr)C(O)Cl + water (O) ⇌ O=C(CBr)C(O)O + hydrogen chloride (Cl)", "type": "exchange of chlorine for hydroxyl", "heat_of_reaction_ev": 0.054}
{"reaction": "O=C(CBr)C(O)Cl + hydrogen ([H][H]) ⇌ OC(Cl)C(O)CBr", "type": "hydrogenation of the C=O bond", "heat_of_reaction_ev": -0.827}
{"reaction": "O=C(CBr)C(O)Cl + hydroxylamine (NO) ⇌ ON=C(CBr)C(O)Cl + water (O)", "type": "oxime formation", "heat_of_reaction_ev": -0.486}
{"reaction": "O=C(CBr)C(O)Cl + chlorine (ClCl) ⇌ O=C(CBr)C(O)(Cl)Cl + hydrogen chloride (Cl)", "type": "chlorination of a saturated carbon", "heat_of_reaction_ev": -1.082}
{"reaction": "O=C(CBr)C(O)Cl + ammonia (N) ⇌ NCC(=O)C(O)Cl + hydrogen bromide (Br)", "type": "exchange of bromine for amino", "heat_of_reaction_ev": 0.071}
{"reaction": "O=C(CBr)C(O)Cl + hydrogen chloride (Cl) ⇌ O=C(CCl)C(O)Cl + hydrogen bromide (Br)", "type": "exchange of bromine for chlorine", "heat_of_reaction_ev": 0.122}
{"reaction": "O=C(CBr)C(O)c1cccs1 + chlorine (ClCl) ⇌ O=C(CBr)C(O)(Cl)c1cccs1 + hydrogen chloride (Cl)", "type": "chlorination of a saturated carbon", "heat_of_reaction_ev": -1.327}
{"reaction": "O=C(CBr)C(O)c1cccs1 + chlorine (ClCl) ⇌ O=C(CBr)C(O)c1ccc(Cl)s1 + hydrogen chloride (Cl)", "type": "chlorination of the aromatic ring", "heat_of_reaction_ev": -1.092}
{"reaction": "O=C(CBr)C(O)c1cccs1 + nitric acid (O[N+](=O)[O-]) ⇌ O=C(CBr)C(O)c1cc([N+](=O)[O-])cs1 + water (O)", "type": "nitration of the aromatic ring with nitric acid", "heat_of_reaction_ev": -1.231}
{"reaction": "O=C(CBr)C(O)c1cccs1 + water (O) ⇌ OC(c1cccs1)C(O)(O)CBr", "type": "hydration of the carbonyl group", "heat_of_reaction_ev": -0.381}
{"reaction": "O=C(CBr)C(O)c1cccs1 + nitric acid (O[N+](=O)[O-]) ⇌ O=C(CBr)C(O)c1sccc1[N+](=O)[O-] + water (O)", "type": "nitration of the aromatic ring with nitric acid", "heat_of_reaction_ev": -1.189}
{"reaction": "O=C(CBr)C(O)c1cccs1 + hydrogen cyanide (C#N) ⇌ N#CC(O)(CBr)C(O)c1cccs1", "type": "addition of hydrogen cyanide to the carbonyl group", "heat_of_reaction_ev": -0.504}
{"reaction": "O=C(CBr)C(O)c1cccs1 + hydroxylamine (NO) ⇌ ON=C(CBr)C(O)c1cccs1 + water (O)", "type": "oxime formation", "heat_of_reaction_ev": -0.448}
{"reaction": "O=C(CBr)C(O)c1cccs1 + ammonia (N) ⇌ NCC(=O)C(O)c1cccs1 + hydrogen bromide (Br)", "type": "exchange of bromine for amino", "heat_of_reaction_ev": 0.126}
{"reaction": "O=C(CC(F)(F)F)C(O)C1CO1 + hydrogen cyanide (C#N) ⇌ N#CC(O)(CC(F)(F)F)C(O)C1CO1", "type": "addition of hydrogen cyanide to the carbonyl group", "heat_of_reaction_ev": -0.462}
{"reaction": "O=C(CC(F)(F)F)C(O)C1CO1 + water (O) ⇌ OC(C1CO1)C(O)(O)CC(F)(F)F", "type": "hydration of the carbonyl group", "heat_of_reaction_ev": -0.378}
{"reaction": "O=C(CC(F)(F)F)C(O)C1CO1 + chlorine (ClCl) ⇌ O=C(CC(F)(F)F)C(O)C1(Cl)CO1 + hydrogen chloride (Cl)", "type": "chlorination of a saturated carbon", "heat_of_reaction_ev": -1.319}
{"reaction": "O=C(CC(F)(F)F)C(O)C1CO1 ⇌ O=C(C=C1CO1)CC(F)(F)F + water (O)", "type": "loss of water", "heat_of_reaction_ev": 0.613}
{"reaction": "O=C(CC(F)(F)F)C(O)C1CO1 + chlorine (ClCl) ⇌ O=C(CC(F)(F)F)C(O)(Cl)C1CO1 + hydrogen chloride (Cl)", "type": "chlorination of a saturated carbon", "heat_of_reaction_ev": -1.348}
{"reaction": "O=C(CC(F)(F)F)C(O)C1CO1 + methane (C) ⇌ CC(=O)CC(F)(F)F + hydroxymethyloxirane (OCC1CO1)", "type": "exchange of groups with methane", "heat_of_reaction_ev": 0.201}
{"reaction": "O=C(CC(F)(F)F)C(O)C1CO1 + hydrogen ([H][H]) ⇌ OC(CC(F)(F)F)C(O)C1CO1", "type": "hydrogenation of the C=O bond", "heat_of_reaction_ev": -0.802}
{"reaction": "O=C(CC(F)(F)F)C(O)C1CO1 ⇌ O=C(CC(F)(F)F)C(=O)C1CO1 + hydrogen ([H][H])", "type": "loss of hydrogen from the alcohol", "heat_of_reaction_ev": 0.999}